Computed torsional profiles of ClC/C=C/CCl (isolated molecules, the rest relaxed at each angle, atoms numbered as in the SMILES, hydrogens last, ±0.004 eV):

| C3-C4-C5-Cl6 angle (degrees) | relative energy (eV) |
| --- | --- |
| -165 | 0.096 |
| -150 | 0.053 |
| -135 | 0.016 |
| -120 | 0.000 |
| -105 | 0.009 |
| -90 | 0.040 |
| -75 | 0.083 |
| -60 | 0.110 |
| -45 | 0.101 |
| -30 | 0.069 |
| -15 | 0.041 |
| 0 | 0.030 |
| 15 | 0.041 |
| 30 | 0.069 |
| 45 | 0.101 |
| 60 | 0.110 |
| 75 | 0.083 |
| 90 | 0.040 |
| 105 | 0.009 |
| 120 | 0.000 |
| 135 | 0.016 |
| 150 | 0.053 |
| 165 | 0.096 |
| 180 | 0.118 |